# Conformers (computed, gas phase, atoms numbered as in the SMILES, hydrogens last, ±0.4 kJ/mol)

## C=C[C@@H]1C[C@@H]1c1ccc(N)cc1

conformer  shape                                                     energy above the lowest (kJ/mol)
1          C1-C2-C3-C4 -145°; C4-C5-C6-C7 39°; C8-C9-N10-H22 -155°   0.00
2          C1-C2-C3-C4 -146°; C4-C5-C6-C7 -138°; C8-C9-N10-H22 -27°  0.08
3          C1-C2-C3-C4 -17°; C4-C5-C6-C7 16°; C8-C9-N10-H22 27°      6.60

## C=C[C@@H]1C[C@H]1c1ccc(N)cc1

conformer  shape                                                   energy above the lowest (kJ/mol)
1          C1-C2-C3-C4 -147°; C4-C5-C6-C7 145°; C8-C9-N10-H22 27°  0.00
2          C1-C2-C3-C4 -146°; C4-C5-C6-C7 -61°; C8-C9-N10-H22 27°  0.62
3          C1-C2-C3-C4 -14°; C4-C5-C6-C7 28°; C8-C9-N10-H22 27°    1.84
4          C1-C2-C3-C4 -12°; C4-C5-C6-C7 156°; C8-C9-N10-H22 28°   4.86
5          C1-C2-C3-C4 90°; C4-C5-C6-C7 -17°; C8-C9-N10-H22 -155°  6.39

## COC(=O)C[C@@H](N=O)OC(C)=O

conformer  shape                                                                                     energy above the lowest (kJ/mol)
1          C1-O2-C3-O4 -1°; O2-C3-C5-C6 159°; C3-C5-C6-N7 165°; C5-C6-N7-O8 125°; C5-C6-O9-C10 163°  0.00
2          C1-O2-C3-O4 -1°; O2-C3-C5-C6 163°; C3-C5-C6-N7 165°; C5-C6-N7-O8 125°; C5-C6-O9-C10 163°  0.03
3          C1-O2-C3-O4 -1°; O2-C3-C5-C6 -44°; C3-C5-C6-N7 175°; C5-C6-N7-O8 125°; C5-C6-O9-C10 163°  2.74
4          C1-O2-C3-O4 2°; O2-C3-C5-C6 47°; C3-C5-C6-N7 58°; C5-C6-N7-O8 126°; C5-C6-O9-C10 165°     6.41
5          C1-O2-C3-O4 -1°; O2-C3-C5-C6 161°; C3-C5-C6-N7 156°; C5-C6-N7-O8 137°; C5-C6-O9-C10 -65°  11.40

## CC(=O)NCN(C)c1nnno1

conformer  shape                                                                    energy above the lowest (kJ/mol)
1          C1-C2-N4-C5 179°; C2-N4-C5-N6 -86°; N4-C5-N6-C7 88°; C5-N6-C8-N9 -8°     0.00
2          C1-C2-N4-C5 -171°; C2-N4-C5-N6 75°; N4-C5-N6-C7 -108°; C5-N6-C8-N9 -1°   0.49
3          C1-C2-N4-C5 -172°; C2-N4-C5-N6 75°; N4-C5-N6-C7 -109°; C5-N6-C8-N9 -2°   0.65
4          C1-C2-N4-C5 179°; C2-N4-C5-N6 -88°; N4-C5-N6-C7 84°; C5-N6-C8-N9 168°    6.03
5          C1-C2-N4-C5 -178°; C2-N4-C5-N6 79°; N4-C5-N6-C7 -105°; C5-N6-C8-N9 179°  7.26

## FC(F)[C@@H]1CC[C@@H](c2ccco2)C1

conformer  shape                                energy above the lowest (kJ/mol)
1          F1-C2-C4-C5 -57°; C6-C7-C8-C9 4°     0.00
2          F1-C2-C4-C5 57°; C6-C7-C8-C9 -5°     0.01
3          F1-C2-C4-C5 -177°; C6-C7-C8-C9 117°  0.07
4          F1-C2-C4-C5 -178°; C6-C7-C8-C9 114°  0.74
5          F1-C2-C4-C5 179°; C6-C7-C8-C9 -116°  1.72

## FC(F)[C@@H]1CC[C@H](c2ccco2)C1

conformer  shape                               energy above the lowest (kJ/mol)
1          F1-C2-C4-C5 -60°; C6-C7-C8-C9 110°  0.00
2          F1-C2-C4-C5 54°; C6-C7-C8-C9 -114°  0.15
3          F1-C2-C4-C5 -64°; C6-C7-C8-C9 123°  0.19
4          F1-C2-C4-C5 -62°; C6-C7-C8-C9 120°  0.52
5          F1-C2-C4-C5 -60°; C6-C7-C8-C9 121°  2.92